Geometry (computed, isolated molecules, Å, at the energy minimum)

25
C9H14O2
H -1.6611 0.2354 1.8109
C -2.3552 -1.7594 0.1087
H 3.4213 1.5680 -1.1745
C 3.5837 1.3072 -0.1339
H -3.3686 0.6200 -0.8106
C -3.8964 -0.2207 -1.2599
C -3.0414 -1.4596 -1.2134
C -1.0684 -0.9881 0.1922
C 2.4134 1.4579 0.7871
O -2.8804 -2.1720 -2.1794
C 1.2947 0.5105 0.4046
O 0.1998 0.7602 1.2732
H -0.3002 -1.2418 -0.5246
C 4.7808 0.8628 0.2441
H 4.9773 0.5939 1.2737
H 1.6174 -0.5291 0.5084
H -2.1666 -2.8315 0.1472
H -3.0074 -1.4810 0.9383
H 5.5935 0.7634 -0.4603
H 2.0266 2.4780 0.7461
H 2.7152 1.2595 1.8154
H -4.7981 -0.3922 -0.6699
H -4.1725 0.0075 -2.2842
C -0.8911 -0.0176 1.0936
H 0.9835 0.6688 -0.6329

Structure: C=CCCO/C=C/CC(C)=O

25
C9H14O2
H -0.2893 0.8636 2.6571
H -2.1000 -3.1615 1.2905
H -1.3322 -0.7532 -0.3310
O 0.9245 -2.4829 0.9364
O -0.3523 0.9878 -1.7259
H 0.9184 2.4830 -2.3706
C 0.5424 -0.0123 -1.9762
C 0.3597 1.0117 1.8052
C 1.0445 2.3070 -0.2204
H -1.4019 -2.3476 -1.0431
C -0.2437 -2.2475 0.7216
H 1.8608 1.5835 -0.2551
H 1.1593 0.2971 1.6565
H -0.8862 -3.0573 2.5931
H -0.5544 2.9741 -1.5171
C -0.7240 -1.6257 -0.5751
H -1.7811 -1.6145 2.0562
C 0.1828 2.0364 0.9728
C -1.3170 -2.5484 1.7366
H 1.1129 -1.9908 -1.7717
C 0.3850 -1.2428 -1.4949
H 1.3748 0.2582 -2.6191
H -0.6379 2.7261 1.1437
C 0.2621 2.2542 -1.5251
H 1.4927 3.3016 -0.1443

Structure: C=CCCO/C=C\CC(C)=O

23
C7H12O4
C 1.2799 0.4982 -0.3767
H -0.2088 2.1771 -1.7719
C 1.7932 -0.8829 -0.0607
H 0.8799 -0.9073 1.8898
C -2.3986 1.0594 0.5132
H 1.8152 -1.4754 -0.9738
O 1.2809 0.7361 -1.6967
C -0.3839 -2.0130 0.5595
O -1.7801 -0.5084 2.2271
H -3.1702 1.4088 1.1903
H -0.9263 -2.5191 1.3544
H 1.5239 -2.4596 1.3706
C 0.8294 2.0430 -2.0655
H 1.4376 2.8052 -1.5859
C 0.9862 -1.5722 1.0337
H 2.8248 -0.7521 0.2712
H -1.6168 1.8149 0.4374
H -2.8047 0.8775 -0.4779
C -1.7704 -0.1798 1.0702
O -1.1547 -0.8911 0.0993
O 0.9414 1.3141 0.4437
H -0.3066 -2.6658 -0.3077
H 0.9287 2.0922 -3.1435

Structure: COC(=O)CCCOC(C)=O